**Acidities of CCCC(=O)Nc1ccccc1, computed (isolated molecules, 298.15 K, from a machine-learned potential, ±2 kJ/mol)**

| ion formed | atom | deprotonation enthalpy (kJ/mol) |
| --- | --- | --- |
| CCCC(=O)[N-]c1ccccc1 | N | 1456.0 |
| CC[CH-]C(=O)Nc1ccccc1 | C | 1533.5 |